Calculated geometry (isolated molecules, Å, at the energy minimum):

24
C7H13NO3
C 1.269 -1.601 -2.269
C -0.540 -0.445 -1.350
H 0.228 2.400 0.546
H -1.545 -0.140 -1.591
H -2.490 1.377 1.563
H 1.231 1.402 1.602
H 1.389 -2.164 -1.346
H -1.069 -0.030 3.064
H -2.690 0.040 0.433
H 1.511 -2.205 -3.138
C 0.204 1.686 1.369
H 0.367 -0.838 2.431
C 0.035 -0.227 -0.170
H -2.086 1.605 -0.137
H 1.061 -0.530 0.010
O 2.119 0.559 -2.683
O 0.024 -1.066 -2.443
O 3.416 -0.905 -1.735
C -0.631 0.457 0.998
N 2.358 -0.536 -2.221
C -2.058 0.892 0.688
H -1.239 -1.397 1.953
H -0.219 2.180 2.245
C -0.644 -0.513 2.183
SMILES: CC(C)(C)/C=C/OC[N+](=O)[O-]